Bond dissociation enthalpies, computed (gas phase, 298.15 K, some bonds left out, ±0.02 eV)

C#Cn1cncn1:

{"bond": "C-H", "radicals_formed": "C#Cn1cn[c]n1 + hydrogen atom ([H])", "bond_dissociation_enthalpy_ev": 5.156}
{"bond": "C-H", "radicals_formed": "C#Cn1[c]ncn1 + hydrogen atom ([H])", "bond_dissociation_enthalpy_ev": 5.185}
{"bond": "C-N", "radicals_formed": "[C]#C + C1=NC=N[N]1", "bond_dissociation_enthalpy_ev": 5.213}

C#Cn1cnnc1N=Cn1nccn1:

{"bond": "C-N", "radicals_formed": "C#Cn1[c]nnc1 + [N]=Cn1nccn1", "bond_dissociation_enthalpy_ev": 4.609}
{"bond": "C-H", "radicals_formed": "C#Cn1cnnc1N=[C]n1nccn1 + hydrogen atom ([H])", "bond_dissociation_enthalpy_ev": 4.658}
{"bond": "C-N", "radicals_formed": "[C]#C + C1=NN=C(N=Cn2nccn2)[N]1", "bond_dissociation_enthalpy_ev": 4.731}
{"bond": "C-H", "radicals_formed": "C#Cn1cnnc1N=Cn1n[c]cn1 + hydrogen atom ([H])", "bond_dissociation_enthalpy_ev": 5.178}
{"bond": "C-H", "radicals_formed": "C#Cn1[c]nnc1N=Cn1nccn1 + hydrogen atom ([H])", "bond_dissociation_enthalpy_ev": 5.199}
{"bond": "C-H", "radicals_formed": "[C]#Cn1cnnc1N=Cn1nccn1 + hydrogen atom ([H])", "bond_dissociation_enthalpy_ev": 5.632}

C#Cn1cnnn1:

{"bond": "C-N", "radicals_formed": "[C]#C + C1=NN=N[N]1", "bond_dissociation_enthalpy_ev": 5.270}
{"bond": "C-H", "radicals_formed": "C#Cn1[c]nnn1 + hydrogen atom ([H])", "bond_dissociation_enthalpy_ev": 5.298}
{"bond": "C-H", "radicals_formed": "[C]#Cn1cnnn1 + hydrogen atom ([H])", "bond_dissociation_enthalpy_ev": 5.706}

C#Cn1nc([Si](C)(C)CC=C)c(SC)c1C#N:

{"bond": "C-S", "radicals_formed": "C#Cn1nc([Si](C)(C)CC=C)c([S])c1C#N + methyl radical ([CH3])", "bond_dissociation_enthalpy_ev": 2.864}
{"bond": "C-Si", "radicals_formed": "C#Cn1nc([Si](C)C)c(SC)c1C#N + allyl radical ([CH2]C=C)", "bond_dissociation_enthalpy_ev": 3.347}
{"bond": "C-H", "radicals_formed": "C#Cn1nc([Si](C)(C)[CH]C=C)c(SC)c1C#N + hydrogen atom ([H])", "bond_dissociation_enthalpy_ev": 3.692}
{"bond": "C-Si", "radicals_formed": "C#Cn1nc([Si](C)CC=C)c(SC)c1C#N + methyl radical ([CH3])", "bond_dissociation_enthalpy_ev": 3.996}
{"bond": "C-S", "radicals_formed": "C#Cn1nc([Si](C)(C)CC=C)[c]c1C#N + C[S]", "bond_dissociation_enthalpy_ev": 4.108}
{"bond": "C-H", "radicals_formed": "C#Cn1nc([Si](C)(C)CC=C)c(S[CH2])c1C#N + hydrogen atom ([H])", "bond_dissociation_enthalpy_ev": 4.155}
{"bond": "C-C", "radicals_formed": "C#Cn1nc([Si]([CH2])(C)C)c(SC)c1C#N + vinyl radical ([CH]=C)", "bond_dissociation_enthalpy_ev": 4.313}
{"bond": "C-H", "radicals_formed": "C#Cn1nc([Si]([CH2])(C)CC=C)c(SC)c1C#N + hydrogen atom ([H])", "bond_dissociation_enthalpy_ev": 4.391}
{"bond": "C-H", "radicals_formed": "C#Cn1nc([Si](C)(C)C[C]=C)c(SC)c1C#N + hydrogen atom ([H])", "bond_dissociation_enthalpy_ev": 4.592}
{"bond": "C-N", "radicals_formed": "[C]#C + C=CC[Si](C)(C)C1=N[N]C(C#N)=C1SC", "bond_dissociation_enthalpy_ev": 4.692}
{"bond": "C-H", "radicals_formed": "[CH]=CC[Si](C)(C)c1nn(C#C)c(C#N)c1SC + hydrogen atom ([H])", "bond_dissociation_enthalpy_ev": 4.823}
{"bond": "C-Si", "radicals_formed": "C#Cn1n[c]c(SC)c1C#N + C=CC[Si](C)C", "bond_dissociation_enthalpy_ev": 4.898}
{"bond": "C-H", "radicals_formed": "[C]#Cn1nc([Si](C)(C)CC=C)c(SC)c1C#N + hydrogen atom ([H])", "bond_dissociation_enthalpy_ev": 5.454}
{"bond": "C-C", "radicals_formed": "C#Cn1[c]c(SC)c([Si](C)(C)CC=C)n1 + [C]#N", "bond_dissociation_enthalpy_ev": 5.996}

C#Cn1ncc(O)n1:

{"bond": "O-H", "radicals_formed": "C#Cn1ncc([O])n1 + hydrogen atom ([H])", "bond_dissociation_enthalpy_ev": 3.870}
{"bond": "C-N", "radicals_formed": "[C]#C + OC1=N[N]N=C1", "bond_dissociation_enthalpy_ev": 4.819}
{"bond": "C-O", "radicals_formed": "C#Cn1n[c]cn1 + hydroxyl radical ([OH])", "bond_dissociation_enthalpy_ev": 5.141}
{"bond": "C-H", "radicals_formed": "C#Cn1n[c]c(O)n1 + hydrogen atom ([H])", "bond_dissociation_enthalpy_ev": 5.241}
{"bond": "C-H", "radicals_formed": "[C]#Cn1ncc(O)n1 + hydrogen atom ([H])", "bond_dissociation_enthalpy_ev": 5.451}

C#Cn1nccn1:

{"bond": "C-H", "radicals_formed": "C#Cn1n[c]cn1 + hydrogen atom ([H])", "bond_dissociation_enthalpy_ev": 5.196}
{"bond": "C-H", "radicals_formed": "[C]#Cn1nccn1 + hydrogen atom ([H])", "bond_dissociation_enthalpy_ev": 5.580}